Bond dissociation enthalpy by substituent (calculated, isolated molecules, 298.15 K, ±0.019 eV)

substituent,molecule,product,bond dissociation enthalpy (eV)
2-thienyl,O=C(CS)SCc1cccs1,O=C(CS)S[CH]c1cccs1 + [H],3.611
hydroxy,O=C(CS)SCO,O=C(CS)S[CH]O + [H],4.007
ethyl,CCCSC(=O)CS,CC[CH]SC(=O)CS + [H],4.138
H,CSC(=O)CS,[CH2]SC(=O)CS + [H],4.154
fluoromethyl,O=C(CS)SCCF,O=C(CS)S[CH]CF + [H],4.154
methoxymethyl,COCCSC(=O)CS,COC[CH]SC(=O)CS + [H],4.159
carboxymethyl,O=C(O)CCSC(=O)CS,O=C(O)C[CH]SC(=O)CS + [H],4.198

substituent,molecule,product,bond dissociation enthalpy (eV)
tert-butyl,CC(C)CC(O)CC(C)(C)C,CC(C)C[CH]CC(C)(C)C + [OH],4.059
benzyl,CC(C)CC(O)CCc1ccccc1,CC(C)C[CH]CCc1ccccc1 + [OH],4.104
H,CC(C)CC(C)O,C[CH]CC(C)C + [OH],4.126
ethyl,CCCC(O)CC(C)C,CCC[CH]CC(C)C + [OH],4.129
methyl,CCC(O)CC(C)C,CC[CH]CC(C)C + [OH],4.137
chloro,CC(C)CC(O)CCl,CC(C)C[CH]CCl + [OH],4.143
carboxy,CC(C)CC(O)CC(=O)O,CC(C)C[CH]CC(=O)O + [OH],4.150
nitro,CC(C)CC(O)C[N+](=O)[O-],CC(C)C[CH]C[N+](=O)[O-] + [OH],4.171
cyclopropyl,CC(C)CC(O)CC1CC1,CC(C)C[CH]CC1CC1 + [OH],4.174
mercapto,CC(C)CC(O)CS,CC(C)C[CH]CS + [OH],4.182
acetamido,CC(=O)NCC(O)CC(C)C,CC(=O)NC[CH]CC(C)C + [OH],4.192
fluoro,CC(C)CC(O)CF,CC(C)C[CH]CF + [OH],4.193
aminomethyl,CC(C)CC(O)CCN,CC(C)C[CH]CCN + [OH],4.217
hydroxy,CC(C)CC(O)CO,CC(C)C[CH]CO + [OH],4.224
formyl,CC(C)CC(O)CC=O,CC(C)C[CH]CC=O + [OH],4.227
carbamoyl,CC(C)CC(O)CC(N)=O,CC(C)C[CH]CC(N)=O + [OH],4.234
dimethoxyphosphoryloxy,COP(=O)(OC)OCC(O)CC(C)C,COP(=O)(OC)OC[CH]CC(C)C + [OH],4.234
methoxy,COCC(O)CC(C)C,COC[CH]CC(C)C + [OH],4.238
methoxycarbonyl,COC(=O)CC(O)CC(C)C,COC(=O)C[CH]CC(C)C + [OH],4.258
amino,CC(C)CC(O)CN,CC(C)C[CH]CN + [OH],4.275

substituent,molecule,product,bond dissociation enthalpy (eV)
H,COCCO[SiH3],COCC[O] + [SiH3],4.917
propynyl,CC#C[SiH2]OCCOC,CC#C[SiH2] + COCC[O],4.971
oxiranyl,COCCO[SiH2]C1CO1,COCC[O] + [SiH2]C1CO1,5.040
isopropyl,COCCO[SiH2]C(C)C,COCC[O] + CC(C)[SiH2],5.049
carboxy,COCCO[SiH2]C(=O)O,COCC[O] + O=C(O)[SiH2],5.052
allyl,C=CC[SiH2]OCCOC,C=CC[SiH2] + COCC[O],5.079
dimethylamino,COCCO[SiH2]N(C)C,COCC[O] + CN(C)[SiH2],5.099
methylsulfonyl,COCCO[SiH2]S(C)(=O)=O,COCC[O] + CS(=O)(=O)[SiH2],5.102
hydroxy,COCCO[SiH2]O,COCC[O] + O[SiH2],5.375